Weakest bonds, calculated (gas phase, 298.15 K, ±2 kJ/mol):

molecule: weakest bond, bond dissociation enthalpy (kJ/mol)
CC#CCOOC(C)=O: O-O, 151.5